Conformers of CC(=O)NCOC(=S)CP(C)C (calculated, isolated molecules, atoms numbered as in the SMILES, hydrogens last, ±0.1 kcal/mol)

conformer: shape | ΔE (kcal/mol)
1: C1-C2-N4-C5 -173°; C2-N4-C5-O6 83°; N4-C5-O6-C7 71°; C5-O6-C7-S8 0°; O6-C7-C9-P10 82° | 0.00
2: C1-C2-N4-C5 175°; C2-N4-C5-O6 -87°; N4-C5-O6-C7 -72°; C5-O6-C7-S8 -1°; O6-C7-C9-P10 -86° | 1.55
3: C1-C2-N4-C5 -174°; C2-N4-C5-O6 82°; N4-C5-O6-C7 -176°; C5-O6-C7-S8 -3°; O6-C7-C9-P10 -85° | 2.02
4: C1-C2-N4-C5 -173°; C2-N4-C5-O6 85°; N4-C5-O6-C7 178°; C5-O6-C7-S8 -1°; O6-C7-C9-P10 89° | 3.08
5: C1-C2-N4-C5 -174°; C2-N4-C5-O6 86°; N4-C5-O6-C7 179°; C5-O6-C7-S8 0°; O6-C7-C9-P10 90° | 3.08